Calculated positions (Å) and forces (eV/Å, ±0.009), a distorted molecule. Atoms in the order of the SMILES, hydrogens last

# C=C(CC#N)CO/C=C/P(C)C

Energy above the relaxed shape: 8.622 eV

atom  x (Å)   y (Å)   z (Å)   Fx (eV/Å)  Fy (eV/Å)  Fz (eV/Å)
C1    1.094   2.465   -0.035  14.402     -6.919     5.775
C2    1.994   1.343   -0.525  -16.744    9.725      -6.704
C3    2.971   0.602   -0.249  9.556      -4.456     9.722
C4    2.645   -0.700  0.537   1.039      3.154      -2.793
N5    2.411   -1.767  0.861   -0.558     -2.031     1.093
C6    1.220   0.754   -1.976  -4.944     -4.207     8.665
O7    -0.235  1.139   -2.205  6.789      1.152      -1.268
C8    -1.029  0.593   -1.362  -7.004     2.821      -3.312
C9    -1.021  -0.212  -0.350  -0.609     -1.101     0.340
P10   -2.578  -0.838  0.290   -0.447     3.111      0.869
C11   -2.356  -2.572  0.349   1.645      -1.312     6.339
C12   -2.142  -0.319  2.021   -4.780     -0.030     2.247
H13   1.810   2.955   0.813   -2.662     -0.537     -1.557
H14   0.411   2.897   -0.493  -6.224     3.484      -4.228
H15   3.828   0.502   -0.843  0.674      -0.682     -1.604
H16   3.562   1.268   0.663   -1.043     -1.621     -1.641
H17   1.012   -0.471  -1.534  1.251      3.131      -2.153
H18   1.887   0.897   -2.667  2.773      0.719      -4.678
H19   -2.072  1.099   -1.898  1.925      -2.059     2.301
H20   -0.081  -0.476  0.001   1.478      -0.906     1.175
H21   -3.143  -3.048  1.169   1.868      1.018      -2.547
H22   -1.270  -2.767  0.801   -2.158     -0.007     -0.902
H23   -2.377  -2.909  -0.603  -0.485     -1.675     -2.758
H24   -1.192  -0.588  2.318   2.092      -1.044     0.593
H25   -2.223  0.769   2.277   -0.146     -0.770     -0.895
H26   -2.979  -0.811  2.825   2.312      1.044      -2.078